## Calculated deprotonation enthalpies of CN(C)C1COC(S)C1 (gas phase, 298.15 K, from a machine-learned potential, ±0.5 kcal/mol)

ion formed: atom, deprotonation enthalpy (kcal/mol)
CN(C)C1COC([S-])C1: S, 348.3